Relaxed molecules, computed positions (Å). Atoms in no particular order

atom,x (Å),y (Å),z (Å)
O1,1.495,-0.144,0.405
H2,-0.232,0.185,1.504
C3,-0.623,-1.063,-1.894
H4,-2.125,-2.405,-2.621
H5,-3.534,1.419,-1.294
H6,0.897,-0.108,3.664
C7,-1.925,-1.428,-2.202
N8,2.852,-0.258,2.966
H9,-1.197,2.082,-0.741
O10,1.295,2.045,-0.670
H11,3.079,0.713,3.133
C12,-2.721,0.726,-1.455
C13,1.424,-0.422,2.762
C14,-0.386,0.201,-1.360
H15,0.205,-1.734,-2.070
H16,1.044,1.419,1.682
C17,-2.971,-0.535,-1.982
C18,0.844,0.352,1.597
H19,3.351,-0.534,2.130
O20,2.156,0.048,-1.866
H21,-3.984,-0.823,-2.228
C22,-1.420,1.103,-1.139
S23,1.262,0.646,-0.942
H24,1.215,-1.482,2.621

SMILES: NCCOS(=O)(=O)c1ccccc1


atom,x (Å),y (Å),z (Å)
C1,-2.785,0.806,0.113
H2,-0.571,-0.525,-3.004
H3,-3.791,0.395,0.013
H4,2.125,1.295,-1.017
F5,1.175,0.080,3.726
C6,0.738,-1.864,-1.055
H7,2.552,-0.122,-0.064
C8,2.119,0.205,-1.004
O9,1.076,0.840,1.627
C10,-1.257,0.618,2.055
H11,-2.809,1.789,-0.367
F12,2.860,1.065,2.810
C13,0.337,-0.022,-2.678
H14,-3.196,1.367,2.227
H15,-1.931,-1.123,-0.249
H16,0.207,1.053,-2.820
H17,-0.240,-2.314,-1.236
H18,-1.053,0.727,3.111
H19,1.437,-2.297,-1.772
H20,1.076,-2.155,-0.061
H21,2.769,-0.147,-1.806
H22,1.141,-0.350,-3.337
C23,-2.444,0.965,1.560
C24,-0.330,0.326,-0.280
C25,-1.776,-0.094,-0.584
H26,0.061,-0.953,1.422
H27,-0.255,1.408,-0.443
F28,2.301,-0.930,2.211
C29,1.826,0.276,2.569
C30,0.707,-0.345,-1.225
H31,-1.957,-0.076,-1.655
C32,-0.116,0.105,1.218

SMILES: CC(C)(C)[C@H]1CCC=C[C@@H]1OC(F)(F)F